Calculated positions (bohr), a relaxed molecule. Atoms in the order of the SMILES, hydrogens last

## CS/C=C/[C@@H](O)C(C)=O

19
CS/C=C/[C@@H](O)C(C)=O
C -5.985 -2.408 3.567
S -3.512 -0.079 3.814
C -1.829 -0.776 1.063
C 0.644 -0.360 0.817
C 2.022 -0.768 -1.640
O 0.531 -2.010 -3.427
C 2.928 1.755 -2.713
C 4.550 3.403 -1.072
O 2.295 2.348 -4.832
H -7.314 -2.027 5.087
H -6.958 -2.226 1.766
H -5.233 -4.307 3.779
H -2.902 -1.490 -0.528
H 1.754 0.292 2.411
H 3.731 -1.884 -1.251
H 0.513 -0.911 -4.890
H 5.536 4.776 -2.232
H 5.890 2.281 0.012
H 3.340 4.397 0.268